Conformers (computed, isolated molecules, atoms numbered as in the SMILES, hydrogens last, machine-learned potential, ±0.1 kcal/mol)

**COP(=O)(CC(=O)NCc1ccccc1)OC**

| conformer | shape | relative energy (kcal/mol) |
| --- | --- | --- |
| 1 | C1-O2-P3-O4 -54°; O2-P3-C5-C6 -178°; P3-C5-C6-O7 129°; C5-C6-N8-C9 172°; C6-N8-C9-C10 -80°; hydrogen bond N8-H···O4 2.06 Å | 0.00 |
| 2 | C1-O2-P3-O4 31°; O2-P3-C5-C6 -179°; P3-C5-C6-O7 128°; C5-C6-N8-C9 170°; C6-N8-C9-C10 -80°; hydrogen bond N8-H···O4 2.03 Å | 1.38 |
| 3 | C1-O2-P3-O4 -167°; O2-P3-C5-C6 180°; P3-C5-C6-O7 125°; C5-C6-N8-C9 171°; C6-N8-C9-C10 -80°; hydrogen bond N8-H···O4 2.06 Å | 1.81 |
| 4 | C1-O2-P3-O4 177°; O2-P3-C5-C6 -175°; P3-C5-C6-O7 -146°; C5-C6-N8-C9 175°; C6-N8-C9-C10 -90°; hydrogen bond N8-H···O4 2.04 Å | 4.18 |

**COC(=O)[C@H]1C=CCC[C@H]1c1ccc(Cl)cc1**

| conformer | shape | relative energy (kcal/mol) |
| --- | --- | --- |
| 1 | C1-O2-C3-O4 -3°; O2-C3-C5-C6 128°; C9-C10-C11-C12 -151° | 0.00 |
| 2 | C1-O2-C3-O4 -3°; O2-C3-C5-C6 179°; C9-C10-C11-C12 -88° | 0.21 |
| 3 | C1-O2-C3-O4 2°; O2-C3-C5-C6 -68°; C9-C10-C11-C12 24° | 1.32 |
| 4 | C1-O2-C3-O4 3°; O2-C3-C5-C6 -8°; C9-C10-C11-C12 -94° | 1.36 |